## Calculated proton affinities (gas phase, 298.15 K, from a machine-learned potential, ±0.02 eV)

### C=CCNC(=O)OCN

ion formed	atom	proton affinity (eV)
C=CCNC(=O)OC[NH3+]	N	9.498
C=CCNC(=[OH+])OCN	O	9.416

### C=CC(CN)OC=N

ion formed	atom	proton affinity (eV)
C=CC(CN)OC=[NH2+]	N	10.024
C=CC(C[NH3+])OC=N	N	9.973

### OCCc1cc([SiH3])on1

ion formed	atom	proton affinity (eV)
OCCc1cc([SiH3])o[nH+]1	N	9.437

### CN(CN)C(=O)CS

ion formed	atom	proton affinity (eV)
CN(C[NH3+])C(=O)CS	N	9.619
CN(CN)C(=[OH+])CS	O	9.555